Conformers of C#C[C@H](C=C)C[C@H](Br)C=C (computed, isolated molecules, atoms numbered as in the SMILES, hydrogens last, machine-learned potential, ±0.1 kcal/mol):

conformer	shape	ΔE (kcal/mol)
1	C2-C3-C4-C5 125°; C2-C3-C6-C7 -58°; C3-C6-C7-Br8 -63°; C6-C7-C9-C10 -124°	0.00
2	C2-C3-C4-C5 121°; C2-C3-C6-C7 -175°; C3-C6-C7-Br8 -175°; C6-C7-C9-C10 -124°	0.37
3	C2-C3-C4-C5 125°; C2-C3-C6-C7 -57°; C3-C6-C7-Br8 -63°; C6-C7-C9-C10 2°	0.63
4	C2-C3-C4-C5 124°; C2-C3-C6-C7 -174°; C3-C6-C7-Br8 -168°; C6-C7-C9-C10 10°	1.73
5	C2-C3-C4-C5 -114°; C2-C3-C6-C7 -166°; C3-C6-C7-Br8 -174°; C6-C7-C9-C10 -124°	1.83